Isomers of C7H10O4S, calculated (gas phase, 298.15 K, machine-learned potential, ±0.9 kJ/mol)

isomer	relative enthalpy (kJ/mol)
CS[C@H]1C[C@@H](OC(C)=O)OC1=O	6.2
CS[C@H]1C[C@H](OC(C)=O)OC1=O	0.0